**Calculated conformers of OC/C=C/[C@@H]1C[C@@H]1[C@H]1CO1 (isolated molecules, atoms numbered as in the SMILES, hydrogens last, machine-learned potential, ±0.4 kJ/mol)**

conformer: shape | relative energy (kJ/mol)
- 1: H11-O1-C2-C3 -53°; O1-C2-C3-C4 115°; C3-C4-C5-C6 -151°; C6-C7-C8-C9 129° | 0.00
- 2: H11-O1-C2-C3 60°; O1-C2-C3-C4 -114°; C3-C4-C5-C6 -16°; C6-C7-C8-C9 129° | 1.09
- 3: H11-O1-C2-C3 -55°; O1-C2-C3-C4 120°; C3-C4-C5-C6 -20°; C6-C7-C8-C9 127° | 1.55
- 4: H11-O1-C2-C3 60°; O1-C2-C3-C4 7°; C3-C4-C5-C6 -25°; C6-C7-C8-C9 123° | 4.91
- 5: H11-O1-C2-C3 -61°; O1-C2-C3-C4 -5°; C3-C4-C5-C6 116°; C6-C7-C8-C9 127° | 5.36